A relaxed molecule: calculated positions (Å); atoms in the order of the SMILES, hydrogens last

COP(=O)(OC)[C@H]1C[C@H](C#N)CO1

{"atoms": ["C", "O", "P", "O", "O", "C", "C", "C", "C", "C", "N", "C", "O", "H", "H", "H", "H", "H", "H", "H", "H", "H", "H", "H", "H"],
 "positions": [[0.106, 3.402, 0.916], [-0.423, 2.069, 1.003], [0.433, 0.877, 0.434], [0.953, 1.022, -0.927], [1.54, 0.687, 1.543], [2.75, -0.025, 1.23], [-0.727, -0.501, 0.633], [-1.785, -0.535, -0.467], [-1.067, -1.348, -1.55], [-1.972, -1.957, -2.516], [-2.698, -2.457, -3.265], [-0.32, -2.382, -0.704], [0.056, -1.694, 0.487], [0.911, 3.523, 1.638], [0.472, 3.594, -0.089], [-0.71, 4.075, 1.152], [3.076, 0.222, 0.223], [2.571, -1.093, 1.315], [3.49, 0.293, 1.956], [-1.163, -0.477, 1.633], [-2.67, -1.069, -0.123], [-2.078, 0.454, -0.809], [-0.352, -0.708, -2.067], [0.58, -2.752, -1.188], [-0.973, -3.221, -0.458]]}

Bonds of each atom but hydrogen, with their lengths:
C1: O2 1.437, H14 1.088, H15 1.087, H16 1.084
O2: C1 1.437, P3 1.574
P3: O2 1.574, O4 1.464, O5 1.578, C7 1.812
O4: P3 1.464
O5: P3 1.578, C6 1.438
C6: O5 1.438, H17 1.087, H18 1.086, H19 1.084
C7: P3 1.812, C8 1.527, O13 1.434, H20 1.091
C8: C7 1.527, C9 1.533, H21 1.089, H22 1.087
C9: C8 1.533, C10 1.457, C12 1.531, H23 1.090
C10: C9 1.457, N11 1.157
N11: C10 1.157
C12: C9 1.531, O13 1.426, H24 1.087, H25 1.091
O13: C7 1.434, C12 1.426

Angles: C1–O2–P3 119°, O2–P3–O4 117°, O2–P3–O5 103°, O2–P3–C7 101°, O4–P3–O5 115°, O4–P3–C7 114°, O5–P3–C7 106°, P3–O5–C6 120°, P3–C7–C8 112°, P3–C7–O13 106°, C8–C7–O13 107°, C7–C8–C9 101°, C8–C9–C10 114°, C8–C9–C12 101°, C10–C9–C12 113°, C9–C10–N11 179°, C9–C12–O13 105°, C7–O13–C12 110°